Bond dissociation enthalpies of CS(=O)CNC(=O)C(N)c1ccco1 (computed, gas phase, 298.15 K, some bonds left out, ±2 kJ/mol)

{"bond": "C-S", "radicals_formed": "[CH3] + NC(C(=O)NC[S]=O)c1ccco1", "bond_dissociation_enthalpy_kj_per_mol": 239}
{"bond": "C-S", "radicals_formed": "C[S]=O + [CH2]NC(=O)C(N)c1ccco1", "bond_dissociation_enthalpy_kj_per_mol": 204}
{"bond": "C-N", "radicals_formed": "[CH2]S(C)=O + [NH]C(=O)C(N)c1ccco1", "bond_dissociation_enthalpy_kj_per_mol": 416}
{"bond": "C-N", "radicals_formed": "CS(=O)C[NH] + NC([C]=O)c1ccco1", "bond_dissociation_enthalpy_kj_per_mol": 418}
{"bond": "C-C", "radicals_formed": "CS(=O)CN[C]=O + N[CH]c1ccco1", "bond_dissociation_enthalpy_kj_per_mol": 291}
{"bond": "C-N", "radicals_formed": "CS(=O)CNC(=O)[CH]c1ccco1 + [NH2]", "bond_dissociation_enthalpy_kj_per_mol": 280}
{"bond": "C-C", "radicals_formed": "CS(=O)CNC(=O)[CH]N + [c]1ccco1", "bond_dissociation_enthalpy_kj_per_mol": 404}
{"bond": "C-H", "radicals_formed": "[CH2]S(=O)CNC(=O)C(N)c1ccco1 + [H]", "bond_dissociation_enthalpy_kj_per_mol": 426}
{"bond": "C-H", "radicals_formed": "CS(=O)[CH]NC(=O)C(N)c1ccco1 + [H]", "bond_dissociation_enthalpy_kj_per_mol": 391}
{"bond": "C-H", "radicals_formed": "CS(=O)CNC(=O)[C](N)c1ccco1 + [H]", "bond_dissociation_enthalpy_kj_per_mol": 304}
{"bond": "N-H", "radicals_formed": "CS(=O)CNC(=O)C([NH])c1ccco1 + [H]", "bond_dissociation_enthalpy_kj_per_mol": 426}
{"bond": "C-H", "radicals_formed": "CS(=O)CNC(=O)C(N)c1[c]cco1 + [H]", "bond_dissociation_enthalpy_kj_per_mol": 503}
{"bond": "C-H", "radicals_formed": "CS(=O)CNC(=O)C(N)c1c[c]co1 + [H]", "bond_dissociation_enthalpy_kj_per_mol": 502}
{"bond": "C-H", "radicals_formed": "CS(=O)CNC(=O)C(N)c1cc[c]o1 + [H]", "bond_dissociation_enthalpy_kj_per_mol": 502}